**Bond dissociation enthalpies (computed, gas phase, 298.15 K, ±2 kJ/mol)**

**NCCCCCP(=O)(O)O**

{"bond": "O-P", "radicals_formed": "NCCCCC[P](=O)O + hydroxyl radical ([OH])", "bond_dissociation_enthalpy_kj_per_mol": 509.5}
{"bond": "O-H", "radicals_formed": "NCCCCCP([O])(=O)O + hydrogen atom ([H])", "bond_dissociation_enthalpy_kj_per_mol": 484.8}
{"bond": "N-H", "radicals_formed": "[NH]CCCCCP(=O)(O)O + hydrogen atom ([H])", "bond_dissociation_enthalpy_kj_per_mol": 419.9}
{"bond": "C-P", "radicals_formed": "[CH2]CCCCN + O=[P](O)O", "bond_dissociation_enthalpy_kj_per_mol": 412.2}
{"bond": "C-H", "radicals_formed": "NC[CH]CCCP(=O)(O)O + hydrogen atom ([H])", "bond_dissociation_enthalpy_kj_per_mol": 410.9}
{"bond": "C-H", "radicals_formed": "NCCC[CH]CP(=O)(O)O + hydrogen atom ([H])", "bond_dissociation_enthalpy_kj_per_mol": 410.4}
{"bond": "C-H", "radicals_formed": "NCCCC[CH]P(=O)(O)O + hydrogen atom ([H])", "bond_dissociation_enthalpy_kj_per_mol": 405.1}
{"bond": "C-C", "radicals_formed": "[CH2]CCCN + [CH2]P(=O)(O)O", "bond_dissociation_enthalpy_kj_per_mol": 401.9}
{"bond": "C-H", "radicals_formed": "NCC[CH]CCP(=O)(O)O + hydrogen atom ([H])", "bond_dissociation_enthalpy_kj_per_mol": 400.9}
{"bond": "C-C", "radicals_formed": "[CH2]CN + [CH2]CCP(=O)(O)O", "bond_dissociation_enthalpy_kj_per_mol": 400.0}
{"bond": "C-H", "radicals_formed": "N[CH]CCCCP(=O)(O)O + hydrogen atom ([H])", "bond_dissociation_enthalpy_kj_per_mol": 400.0}
{"bond": "C-C", "radicals_formed": "[CH2]CCN + [CH2]CP(=O)(O)O", "bond_dissociation_enthalpy_kj_per_mol": 396.1}
{"bond": "C-N", "radicals_formed": "amino radical ([NH2]) + [CH2]CCCCP(=O)(O)O", "bond_dissociation_enthalpy_kj_per_mol": 382.2}
{"bond": "C-C", "radicals_formed": "[CH2]N + [CH2]CCCP(=O)(O)O", "bond_dissociation_enthalpy_kj_per_mol": 367.2}

**NCCCCC[N+](=O)[O-]**

{"bond": "C-H", "radicals_formed": "NCCC[CH]C[N+](=O)[O-] + hydrogen atom ([H])", "bond_dissociation_enthalpy_kj_per_mol": 416.4}
{"bond": "N-H", "radicals_formed": "[NH]CCCCC[N+](=O)[O-] + hydrogen atom ([H])", "bond_dissociation_enthalpy_kj_per_mol": 414.3}
{"bond": "C-H", "radicals_formed": "NCC[CH]CC[N+](=O)[O-] + hydrogen atom ([H])", "bond_dissociation_enthalpy_kj_per_mol": 413.9}
{"bond": "C-H", "radicals_formed": "NC[CH]CCC[N+](=O)[O-] + hydrogen atom ([H])", "bond_dissociation_enthalpy_kj_per_mol": 411.2}
{"bond": "C-H", "radicals_formed": "NCCCC[CH][N+](=O)[O-] + hydrogen atom ([H])", "bond_dissociation_enthalpy_kj_per_mol": 405.6}
{"bond": "C-H", "radicals_formed": "N[CH]CCCC[N+](=O)[O-] + hydrogen atom ([H])", "bond_dissociation_enthalpy_kj_per_mol": 386.5}
{"bond": "C-C", "radicals_formed": "[CH2]CCCN + [CH2][N+](=O)[O-]", "bond_dissociation_enthalpy_kj_per_mol": 381.3}
{"bond": "C-C", "radicals_formed": "[CH2]CCN + [CH2]C[N+](=O)[O-]", "bond_dissociation_enthalpy_kj_per_mol": 379.9}
{"bond": "C-C", "radicals_formed": "[CH2]CN + [CH2]CC[N+](=O)[O-]", "bond_dissociation_enthalpy_kj_per_mol": 375.6}
{"bond": "C-N", "radicals_formed": "amino radical ([NH2]) + [CH2]CCCC[N+](=O)[O-]", "bond_dissociation_enthalpy_kj_per_mol": 359.3}
{"bond": "C-C", "radicals_formed": "[CH2]N + [CH2]CCC[N+](=O)[O-]", "bond_dissociation_enthalpy_kj_per_mol": 343.0}
{"bond": "C-N", "radicals_formed": "[CH2]CCCCN + O=[N+][O-]", "bond_dissociation_enthalpy_kj_per_mol": 261.9}

**NCCCCN[N+](=O)[O-]**

{"bond": "N-H", "radicals_formed": "NCCCC[N][N+](=O)[O-] + hydrogen atom ([H])", "bond_dissociation_enthalpy_kj_per_mol": 431.8}
{"bond": "N-H", "radicals_formed": "[NH]CCCCN[N+](=O)[O-] + hydrogen atom ([H])", "bond_dissociation_enthalpy_kj_per_mol": 428.5}
{"bond": "C-H", "radicals_formed": "NCC[CH]CN[N+](=O)[O-] + hydrogen atom ([H])", "bond_dissociation_enthalpy_kj_per_mol": 412.7}
{"bond": "C-H", "radicals_formed": "NCCC[CH]N[N+](=O)[O-] + hydrogen atom ([H])", "bond_dissociation_enthalpy_kj_per_mol": 410.9}
{"bond": "C-H", "radicals_formed": "NC[CH]CCN[N+](=O)[O-] + hydrogen atom ([H])", "bond_dissociation_enthalpy_kj_per_mol": 410.5}
{"bond": "C-N", "radicals_formed": "[CH2]CCCN + [NH][N+](=O)[O-]", "bond_dissociation_enthalpy_kj_per_mol": 399.4}
{"bond": "C-C", "radicals_formed": "[CH2]CN + [CH2]CN[N+](=O)[O-]", "bond_dissociation_enthalpy_kj_per_mol": 394.4}
{"bond": "C-H", "radicals_formed": "N[CH]CCCN[N+](=O)[O-] + hydrogen atom ([H])", "bond_dissociation_enthalpy_kj_per_mol": 388.3}
{"bond": "C-N", "radicals_formed": "amino radical ([NH2]) + [CH2]CCCN[N+](=O)[O-]", "bond_dissociation_enthalpy_kj_per_mol": 374.9}
{"bond": "C-C", "radicals_formed": "[CH2]CCN + [CH2]N[N+](=O)[O-]", "bond_dissociation_enthalpy_kj_per_mol": 368.2}
{"bond": "C-C", "radicals_formed": "[CH2]N + [CH2]CCN[N+](=O)[O-]", "bond_dissociation_enthalpy_kj_per_mol": 357.9}
{"bond": "N-N", "radicals_formed": "[NH]CCCCN + O=[N+][O-]", "bond_dissociation_enthalpy_kj_per_mol": 228.9}